# Enthalpies of isomers (computed, gas phase, 298.15 K, ±0.19 kcal/mol)

## C7H10S

isomer: ΔH relative to the lowest isomer listed (kcal/mol)
C[C@@H]1C=C[C@H](S)C=C1: 0.1
C[C@@H]1C=C[C@@H](S)C=C1: 0.0

## C6H9NO3

C[C@H]1C[C@H](C(N)=O)OC1=O: 0.0
C[C@H]1C[C@@H](C(N)=O)OC1=O: 0.2